# Reaction energies, computed (gas phase, 298.15 K, ±4 kJ/mol)

reaction: reaction enthalpy (kJ/mol) | ΔG (kJ/mol)
C[Si](C)(C)OC(=O)c1ncnn1C#N + chlorine, ClCl ⇌ C[Si](C)(C)OC(=O)c1nc(Cl)nn1C#N + hydrogen chloride, Cl: -106.3 | -103.8
C[Si](C)(C)OC(=O)c1ncnn1C#N + chlorine, ClCl ⇌ C[Si](C)(CCl)OC(=O)c1ncnn1C#N + hydrogen chloride, Cl: -101.4 | -99.2
C[Si](C)(C)ON=C(C=O)OCc1nnsc1C(F)(F)F + methane, C ⇌ COC(C=O)=NO[Si](C)(C)C + Cc1nnsc1C(F)(F)F: 13.8 | -4.2
C[Si](C)(C)ON=C(C=O)OCc1nnsc1C(F)(F)F + hydrogen, [H][H] ⇌ C[Si](C)(C)ON=C(CO)OCc1nnsc1C(F)(F)F: -92.2 | -56.3
C[Si](C)(C)c1c(CCCc2ccncn2)cccc1S(C)(=O)=O + chlorine, ClCl ⇌ C[Si](C)(C)c1c(CCCc2ccncn2)ccc(Cl)c1S(C)(=O)=O + hydrogen chloride, Cl: -107.8 | -106.0
C[Si](C)(C)c1c(CCCc2ccncn2)cccc1S(C)(=O)=O + methane, C ⇌ CCCc1ccncn1 + Cc1cccc(S(C)(=O)=O)c1[Si](C)(C)C: 22.1 | 4.3
C[Si](C)(C)c1c(CO)cnn1B(O)O + methane, C ⇌ methanol, CO + Cc1cnn(B(O)O)c1[Si](C)(C)C: 18.1 | 9.4
C[Si](C)(C)c1c(CO)cnn1B(O)O + chlorine, ClCl ⇌ C[Si](C)(C)c1c(CO)c(Cl)nn1B(O)O + hydrogen chloride, Cl: -123.9 | -119.7
C[Si](C)(C)c1cc(B(O)O)c2nccc(C(F)F)c2c1 + chlorine, ClCl ⇌ C[Si](C)(C)c1cc(B(O)O)c2nc(Cl)cc(C(F)F)c2c1 + hydrogen chloride, Cl: -127.9 | -125.3
C[Si](C)(C)c1cc(B(O)O)c2nccc(C(F)F)c2c1 + methane, C ⇌ Cc1ccnc2c(B(O)O)cc([Si](C)(C)C)cc12 + FCF: 12.0 | 3.8
C[Si](C)(C)c1cc(C(=O)C=Cn2cnnc2)c2[nH]nnc2c1S + chlorine, ClCl ⇌ C[Si](C)(CCl)c1cc(C(=O)C=Cn2cnnc2)c2[nH]nnc2c1S + hydrogen chloride, Cl: -105.9 | -101.9
C[Si](C)(C)c1cc(C(=O)C=Cn2cnnc2)c2[nH]nnc2c1S + hydrogen chloride, Cl ⇌ C[Si](C)(C)c1cc(C(=O)CC(Cl)n2cnnc2)c2[nH]nnc2c1S: -40.9 | 5.2
C[Si](C)(C)c1cc(COC2CCOC2)ccn1 + methane, C ⇌ COC1CCOC1 + Cc1ccnc([Si](C)(C)C)c1: 19.9 | 1.8
C[Si](C)(C)c1cc(COC2CCOC2)ccn1 + chlorine, ClCl ⇌ C[Si](C)(C)c1cc(COC2CCOC2)cc(Cl)n1 + hydrogen chloride, Cl: -132.2 | -129.4
C[Si](C)(C)c1cc(F)nnn1 + chlorine, ClCl ⇌ C[Si](C)(C)c1nnnc(F)c1Cl + hydrogen chloride, Cl: -107.1 | -104.2
C[Si](C)(C)c1cc(F)nnn1 + chlorine, ClCl ⇌ C[Si](C)(CCl)c1cc(F)nnn1 + hydrogen chloride, Cl: -104.2 | -101.5
C[Si](C)(C)c1cc(N)c(F)cc1N + chlorine, ClCl ⇌ C[Si](C)(C)c1c(N)cc(F)c(N)c1Cl + hydrogen chloride, Cl: -113.8 | -108.6
C[Si](C)(C)c1cc(N)c(F)cc1N + chlorine, ClCl ⇌ C[Si](C)(CCl)c1cc(N)c(F)cc1N + hydrogen chloride, Cl: -109.8 | -107.2
C[Si](C)(C)c1cc(N)c2ccccc2c1 + nitric acid, O[N+](=O)[O-] ⇌ C[Si](C)(C)c1cc(N)c2ccc([N+](=O)[O-])cc2c1 + water, O: -130.3 | -124.3
C[Si](C)(C)c1cc(N)c2ccccc2c1 + chlorine, ClCl ⇌ C[Si](C)(CCl)c1cc(N)c2ccccc2c1 + hydrogen chloride, Cl: -108.4 | -105.6
C[Si](C)(C)c1cc(NN)ccc1[Si](C)(CF)CB(O)O + nitric acid, O[N+](=O)[O-] ⇌ C[Si](C)(C)c1cc(NN)c([N+](=O)[O-])cc1[Si](C)(CF)CB(O)O + water, O: -141.4 | -135.2
C[Si](C)(C)c1cc(NN)ccc1[Si](C)(CF)CB(O)O + chlorine, ClCl ⇌ C[Si](C)(C)c1cc(NN)c(Cl)cc1[Si](C)(CF)CB(O)O + hydrogen chloride, Cl: -142.1 | -137.0
C[Si](C)(C)c1cc(S)cc(OCc2ncccn2)n1 + chlorine, ClCl ⇌ C[Si](C)(CCl)c1cc(S)cc(OCc2ncccn2)n1 + hydrogen chloride, Cl: -108.1 | -105.1
C[Si](C)(C)c1cc(S)cc(OCc2ncccn2)n1 + nitric acid, O[N+](=O)[O-] ⇌ C[Si](C)(C)c1cc(S)cc(OCc2ncc([N+](=O)[O-])cn2)n1 + water, O: -112.6 | -105.0